Relaxed molecules: computed positions (Å); atoms in no particular order

30
C13H14N2O
H -0.928 -4.787 2.217
C 1.000 1.057 -0.640
C -0.207 -0.553 0.833
C 0.943 1.696 -1.884
O -1.904 -2.039 -0.090
C 3.603 4.269 -1.555
C 1.952 1.494 0.288
H 2.039 0.999 1.246
C 2.803 2.544 -0.006
H -0.480 -0.421 -1.224
H -1.976 -4.202 1.122
H -1.874 -1.410 1.866
H -2.864 0.339 0.961
N 4.314 5.149 -1.804
C 2.722 3.180 -1.247
H 1.732 3.242 -3.150
C -2.983 -1.279 -0.412
H 0.284 -0.176 1.725
N -1.402 -3.948 1.914
H 0.201 -2.694 2.352
C -0.436 -2.939 1.503
C 0.061 -0.036 -0.368
C -1.168 -1.679 1.074
H 0.213 -3.241 0.673
H 3.537 2.873 0.716
C -3.390 -0.145 0.155
C 1.789 2.750 -2.190
H -4.287 0.319 -0.222
H -3.515 -1.727 -1.240
H 0.217 1.363 -2.613

Bonds of each atom but hydrogen, with their lengths:
C2: C4 1.400, C7 1.399, C22 1.466
C3: H18 1.086, C22 1.335, C23 1.500
C4: C2 1.400, C27 1.386, H30 1.081
O5: C17 1.359, C23 1.423
C6: N14 1.158, C15 1.434
C7: C2 1.399, H8 1.082, C9 1.383
C9: C7 1.383, C15 1.397, H25 1.081
N14: C6 1.158
C15: C6 1.434, C9 1.397, C27 1.395
C17: O5 1.359, C26 1.332, H29 1.081
N19: H1 1.010, H11 1.011, C21 1.456
C21: N19 1.456, H20 1.089, C23 1.519, H24 1.096
C22: C2 1.466, C3 1.335, H10 1.083
C23: C3 1.500, O5 1.423, H12 1.095, C21 1.519
C26: H13 1.077, C17 1.332, H28 1.078
C27: C4 1.386, C15 1.395, H16 1.080

Double bonds: C3=C22, C17=C26
Triple bond: C6#N14
Aromatic bonds: C2:C4, C2:C7, C4:C27, C7:C9, C9:C15, C15:C27

C23 [C@H]: H12, C3, C21 anticlockwise seen from O5
C3=C22 E: C23 and C2 on opposite sides

SMILES: C=CO[C@H](/C=C/c1ccc(C#N)cc1)CN

Atoms in the order of the SMILES: C26, C17, O5, C23, C3, C22, C2, C4, C27, C15, C6, N14, C9, C7, C21, N19

33
C15H17Cl
H 1.022 1.176 0.285
H -1.388 0.544 1.021
C 0.105 -0.771 0.198
C 1.490 -3.071 2.900
C -1.544 1.735 -2.995
H 0.116 -1.619 -0.497
H 0.914 -3.280 0.852
C -1.342 -0.283 0.305
C -1.873 0.190 -1.044
H 1.342 -0.190 4.677
H -2.598 2.002 -2.891
C 0.633 -1.264 1.521
C 0.985 0.328 -0.405
H 1.078 1.588 -2.157
H 0.335 4.648 -4.367
C 0.448 0.796 -1.751
H 1.776 -4.105 3.019
C 1.005 -2.596 1.685
C -0.819 2.874 -3.554
C 1.244 -0.859 3.835
C 0.761 -0.405 2.614
C -0.202 3.817 -3.981
H -1.905 -0.657 -1.738
H 0.483 0.637 2.519
C 1.605 -2.193 3.967
H -2.898 0.551 -0.937
Cl 2.208 -2.768 5.486
C -0.993 1.284 -1.640
H -1.970 -1.081 0.706
H -1.498 0.899 -3.698
H -1.012 2.146 -0.966
H 2.009 -0.037 -0.507
H 0.481 -0.036 -2.465

Bonds of each atom but hydrogen, with their lengths:
C3: H6 1.096, C8 1.531, C12 1.507, C13 1.532
C4: H17 1.079, C18 1.392, C25 1.387
C5: H11 1.092, C19 1.461, C28 1.531, H30 1.093
C8: H2 1.095, C3 1.531, C9 1.525, H29 1.092
C9: C8 1.525, H23 1.095, H26 1.092, C28 1.525
C12: C3 1.507, C18 1.393, C21 1.396
C13: H1 1.094, C3 1.532, C16 1.523, H32 1.092
C16: C13 1.523, H14 1.090, C28 1.525, H33 1.097
C18: C4 1.392, H7 1.082, C12 1.393
C19: C5 1.461, C22 1.205
C20: H10 1.080, C21 1.389, C25 1.388
C21: C12 1.396, C20 1.389, H24 1.083
C22: H15 1.062, C19 1.205
C25: C4 1.387, C20 1.388, Cl27 1.733
Cl27: C25 1.733
C28: C5 1.531, C9 1.525, C16 1.525, H31 1.094

Triple bond: C19#C22
Aromatic bonds: C4:C18, C4:C25, C12:C18, C12:C21, C20:C21, C20:C25

C3 [C@@H]: H6, C12, C8 clockwise seen from C13

SMILES: C#CC[C@@H]1CC[C@@H](c2ccc(Cl)cc2)CC1

Atoms in the order of the SMILES: C22, C19, C5, C28, C16, C13, C3, C12, C18, C4, C25, Cl27, C20, C21, C8, C9